# Electron affinities of radicals (computed, isolated molecules, 298.15 K, ±0.6 kcal/mol)

| radical | anion | electron affinity (kcal/mol) |
| --- | --- | --- |
| O=C([CH]F)Nc1cccc(C2CC2)c1 | O=C([CH-]F)Nc1cccc(C2CC2)c1 | 41.6 |
| O=C(CF)[N]c1cccc(C2CC2)c1 | O=C(CF)[N-]c1cccc(C2CC2)c1 | 70.3 |